**Computed reaction enthalpies from bond strengths (gas phase, 298.15 K, bond dissociation enthalpies in kcal/mol, ±0.5 kcal/mol)**

CSC(CN)CC(=O)O + methane, C -> COC(=O)CC(CN)SC + hydrogen, [H][H]; broken O-H in CSC(CN)CC(=O)O 109.6, C-H in methane, C 104.7; formed O-C in COC(=O)CC(CN)SC 88.1, H-H in hydrogen, [H][H] 104.1; ΔH 214.3 - 192.2 = 22.1 kcal/mol

SCC=NCS + hydrogen bromide, Br -> SCN=CCBr + hydrogen sulfide, S; broken C-S in SCC=NCS 63.5, Br-H in hydrogen bromide, Br 87.2; formed C-Br in SCN=CCBr 58.2, S-H in hydrogen sulfide, S 90.9; ΔH 150.7 - 149.1 = 1.6 kcal/mol

Cc1cocc1Cl + hydrogen peroxide, OO -> water, O + OCc1cocc1Cl; broken H-C in Cc1cocc1Cl 91.1, O-O in hydrogen peroxide, OO 50.1; formed H-O in water, O 118.6, C-O in OCc1cocc1Cl 82.2; ΔH 141.2 - 200.8 = -59.6 kcal/mol